A distorted molecule: calculated positions (bohr) and forces (hartree/bohr, ±0.00018); atoms in the order of the SMILES, hydrogens last

# CC(C)COC(=N)CC(=O)O

Energy above the relaxed shape: 0.1083 hartree

atom,x (bohr),y (bohr),z (bohr),Fx (hartree/bohr),Fy (hartree/bohr),Fz (hartree/bohr)
C1,2.723,-1.979,3.715,0.0114,-0.0340,0.0731
C2,0.483,-0.365,4.250,-0.0186,0.0503,-0.0668
C3,-1.228,-1.014,6.440,-0.0124,-0.0225,-0.0181
C4,-1.229,-0.391,1.734,-0.0447,0.0499,0.0514
O5,0.235,0.496,-0.320,0.0512,0.0012,0.0437
C6,-0.769,0.549,-2.536,-0.1005,-0.0312,0.0057
N7,-3.039,-0.258,-2.659,-0.0002,0.0075,0.0096
C8,0.766,1.409,-4.541,0.1033,0.0560,0.0409
C9,-0.138,1.626,-7.064,-0.0418,0.0055,-0.1720
O10,-2.148,1.171,-8.246,0.0316,-0.0017,0.0760
O11,1.650,2.606,-8.850,0.0420,-0.0062,0.1071
H12,3.932,-2.004,5.514,-0.0116,0.0029,-0.0212
H13,3.993,-1.273,2.277,-0.0086,-0.0103,-0.0111
H14,1.948,-3.946,3.785,0.0182,0.0079,-0.0229
H15,1.302,1.618,4.224,-0.0190,-0.0151,0.0129
H16,-2.854,0.266,6.732,0.0068,-0.0096,-0.0107
H17,-0.207,-0.951,8.109,0.0233,0.0032,0.0363
H18,-1.817,-3.071,6.314,-0.0014,0.0246,-0.0033
H19,-3.133,1.128,2.155,0.0567,-0.0447,-0.0176
H20,-2.077,-2.239,1.405,0.0040,0.0011,-0.0045
H21,-3.843,0.199,-4.275,-0.0075,-0.0046,-0.0300
H22,2.689,0.458,-4.100,-0.0266,0.0050,-0.0293
H23,1.575,3.429,-3.992,-0.0213,-0.0307,-0.0126
H24,1.075,2.732,-10.484,-0.0344,-0.0045,-0.0367